Bonds broken and formed (computed, isolated molecules, 298.15 K, bond dissociation enthalpies in kJ/mol, machine-learned potential, ±2 kJ/mol)

C#Cc1cnc(C(C)C)nc1 + Cl → CC(C)Cl + C#Cc1cncnc1; broken C-C in C#Cc1cnc(C(C)C)nc1 424.0, Cl-H in Cl 431.1; formed C-Cl in CC(C)Cl 356.8, C-H in C#Cc1cncnc1 458.0; ΔH 855.1 - 814.8 = 40.3 kJ/mol

C=COCC=COC(C)=O + BrBr → CC(=O)OBr + C=COCC=CBr; broken O-C in C=COCC=COC(C)=O 420.9, Br-Br in BrBr 192.5; formed O-Br in CC(=O)OBr 177.8, C-Br in C=COCC=CBr 338.5; ΔH 613.4 - 516.3 = 97.1 kJ/mol

C=CC1CC(C(C)(C)C)OC1=O + Cl → C=CCl + CC(C)(C)C1CCC(=O)O1; broken C-C in C=CC1CC(C(C)(C)C)OC1=O 397.9, Cl-H in Cl 431.1; formed C-Cl in C=CCl 396.0, C-H in CC(C)(C)C1CCC(=O)O1 397.6; ΔH 829.0 - 793.6 = 35.4 kJ/mol

C=C(O)CCC(C)=O + O → CC(=O)CCC(O)=CO + [H][H]; broken C-H in C=C(O)CCC(C)=O 481.1, O-H in O 496.4; formed C-O in CC(=O)CCC(O)=CO 456.4, H-H in [H][H] 435.4; ΔH 977.5 - 891.8 = 85.7 kJ/mol